# Reaction enthalpies from bond strengths (computed, gas phase, 298.15 K, bond dissociation enthalpies in kJ/mol, machine-learned potential, ±2 kJ/mol)

C=CC(OC=N)S(C)(=O)=O + chloromethane, CCl -> COC=N + C=CC(Cl)S(C)(=O)=O; broken O-C in C=CC(OC=N)S(C)(=O)=O 274.6, C-Cl in chloromethane, CCl 349.7; formed O-C in COC=N 335.4, C-Cl in C=CC(Cl)S(C)(=O)=O 282.6; ΔH 624.3 - 618.0 = 6.3 kJ/mol